## Electron affinities of radicals, calculated (isolated molecules, 298.15 K, ±0.02 eV)

radical: anion | electron affinity (eV)
- CC(C)CC[CH]C(N)=O: CC(C)CC[CH-]C(N)=O | 1.486
- CC(C)CCCC([NH])=O: CC(C)CCCC([NH-])=O | 2.914